## Reaction thermochemistry, computed (gas phase, 298.15 K, from a machine-learned potential, ±0.02 eV)

| reaction | ΔH (eV) | Gibbs energy of reaction (eV) | log10 K |
| --- | --- | --- | --- |
| FC(F)(F)OC1COO1 + ClCl -> FC(F)(F)OC1OOC1Cl + Cl | -1.281 | -1.248 | 21.1 |
| FC(F)(F)c1ccc(C2COO2)cc1 + ClCl -> FC(F)(F)c1ccc(C2OOC2Cl)cc1 + Cl | -1.370 | -1.326 | 22.4 |
| FC(F)C1COO1 + C -> CC1COO1 + FCF | 0.195 | 0.121 | -2.0 |
| N#CCC1COO1 + ClCl -> N#CCC1OOC1Cl + Cl | -1.337 | -1.310 | 22.1 |
| O=C(O)C1COO1 + ClCl -> O=C(O)C1OOC1Cl + Cl | -1.297 | -1.275 | 21.6 |
| O=CC1COO1 + ClCl -> O=CC1OOC1Cl + Cl | -1.330 | -1.308 | 22.1 |